Calculated deprotonation enthalpies of CC(C)(C)C1CC1C#N (gas phase, 298.15 K, machine-learned potential, ±0.5 kcal/mol)

| ion formed | atom | deprotonation enthalpy (kcal/mol) |
| --- | --- | --- |
| CC(C)(C)C1C[C-]1C#N | C | 373.3 |